One bond to hydrogen stretched or pressed: computed positions (Å) and forces (eV/Å, ±0.009); atoms in the order of the SMILES, hydrogens last

molecule,bond,relaxed length (Å),length (Å),"force on H, away from its neighbour (eV/Å)",energy above the relaxed shape (eV)
CS(=O)(=O)C(=N)CCl,C1–H9,1.084,0.998,3.802,0.150
CC(C)COCOCCCl,C2–H14,1.094,1.203,-2.558,0.156
COc1ccc([C@@H]2C=CCC[C@H]2Cl)cc1,C14–H29,1.083,1.191,-2.742,0.164
CC(=O)OC1=C[C@@H]2C=CC[C@H]1C2,C10–H21,1.094,1.422,-4.261,0.955

# CS(=O)(=O)C(=N)CCl

14
positions, forces
C -1.081 1.235 -1.432 3.221 0.790 -1.426
S 0.150 1.071 -0.188 0.090 -0.036 -0.050
O -0.231 1.836 0.962 -0.025 0.020 0.022
O 1.445 1.261 -0.773 0.010 0.004 0.009
C 0.060 -0.656 0.294 0.012 -0.003 -0.001
N -0.815 -1.381 -0.252 0.006 0.040 -0.007
C 1.099 -0.999 1.329 -0.021 0.014 0.004
Cl 1.004 -2.699 1.810 -0.002 -0.006 -0.001
H -1.975 1.021 -1.043 -3.404 -0.813 1.486
H -0.843 0.575 -2.259 0.061 0.030 -0.014
H -1.022 2.279 -1.732 0.054 -0.018 -0.021
H -0.757 -2.334 0.111 -0.004 -0.024 0.007
H 2.091 -0.808 0.928 0.001 0.002 -0.003
H 0.951 -0.382 2.212 0.004 -0.001 -0.004

# CC(C)COCOCCCl

25
positions, forces
C -3.076 0.429 -0.345 -0.026 0.032 -0.092
C -1.705 0.189 -0.963 0.016 0.837 -2.093
C -1.399 -1.300 -1.053 0.018 0.062 -0.106
C -0.655 0.918 -0.151 0.000 0.079 -0.129
O 0.612 0.775 -0.780 0.008 0.014 0.014
C 1.610 1.542 -0.180 0.021 -0.038 0.003
O 1.998 1.085 1.086 -0.004 0.004 0.003
C 2.725 -0.131 1.069 0.001 0.005 -0.008
C 1.797 -1.319 1.235 -0.013 -0.008 0.003
Cl 2.770 -2.810 1.350 0.001 0.006 0.002
H -3.851 -0.074 -0.922 0.015 0.004 0.009
H -3.113 0.035 0.672 0.021 -0.010 0.000
H -3.321 1.490 -0.306 0.009 0.001 0.002
H -1.688 0.655 -2.072 -0.023 -0.985 2.361
H -0.423 -1.477 -1.500 -0.019 0.003 0.008
H -1.410 -1.751 -0.058 -0.001 0.018 0.018
H -2.149 -1.812 -1.656 -0.003 0.002 0.001
H -0.617 0.515 0.867 -0.015 -0.023 -0.001
H -0.900 1.985 -0.080 0.002 -0.020 0.009
H 2.457 1.514 -0.868 -0.007 0.004 -0.001
H 1.268 2.566 -0.021 -0.009 0.014 -0.003
H 3.428 -0.097 1.898 -0.006 -0.002 0.006
H 3.289 -0.229 0.138 0.008 -0.003 -0.003
H 1.222 -1.233 2.153 0.009 0.002 -0.005
H 1.132 -1.426 0.387 0.002 0.002 0.002

# COc1ccc([C@@H]2C=CCC[C@H]2Cl)cc1

30
positions, forces
C -2.936 -3.730 1.000 -0.002 -0.008 0.000
O -2.816 -2.537 1.749 0.008 0.017 0.002
C -2.045 -1.552 1.216 0.022 -0.030 -0.043
C -1.395 -1.636 -0.010 0.008 0.007 -0.008
C -0.632 -0.556 -0.460 -0.049 -0.048 0.033
C -0.504 0.605 0.290 0.045 0.151 0.068
C 0.354 1.776 -0.154 -0.013 0.035 -0.013
C 0.466 1.885 -1.648 -0.020 -0.006 0.021
C 1.584 1.637 -2.332 0.016 -0.002 -0.025
C 2.870 1.213 -1.690 0.007 0.010 0.015
C 2.661 0.753 -0.252 -0.021 0.022 0.007
C 1.736 1.688 0.505 0.026 -0.021 -0.014
Cl 2.477 3.331 0.590 -0.009 -0.003 0.002
C -1.166 0.667 1.521 0.172 2.082 1.386
C -1.927 -0.391 1.983 -0.025 0.088 0.139
H -1.963 -4.204 0.855 -0.008 0.005 -0.002
H -3.395 -3.542 0.028 0.001 0.003 0.004
H -3.575 -4.385 1.581 0.005 0.002 -0.001
H -1.473 -2.519 -0.625 -0.002 0.000 0.003
H -0.139 -0.626 -1.421 0.008 0.010 -0.008
H -0.125 2.684 0.221 0.006 -0.024 -0.003
H -0.433 2.179 -2.177 0.004 0.003 -0.006
H 1.582 1.766 -3.408 0.000 -0.001 0.004
H 3.574 2.049 -1.714 -0.001 -0.006 0.002
H 3.327 0.410 -2.270 0.001 -0.010 -0.009
H 3.611 0.667 0.271 0.008 -0.003 0.002
H 2.187 -0.232 -0.244 0.000 -0.005 0.000
H 1.630 1.379 1.541 -0.004 0.002 0.005
H -1.080 1.653 2.184 -0.192 -2.268 -1.529
H -2.443 -0.341 2.931 0.010 -0.005 -0.028

# CC(=O)OC1=C[C@@H]2C=CC[C@H]1C2

24
positions, forces
C 1.982 3.040 -1.498 0.006 -0.023 -0.001
C 0.759 2.279 -1.087 0.037 -0.009 0.007
O -0.349 2.436 -1.518 -0.034 -0.004 -0.011
O 1.069 1.367 -0.127 -0.043 -0.013 0.012
C 0.033 0.547 0.292 0.059 0.062 -0.031
C -0.324 0.383 1.564 -0.015 -0.021 0.007
C -1.284 -0.796 1.621 0.050 0.001 0.013
C -0.457 -2.064 1.716 -0.054 0.097 0.003
C 0.236 -2.480 0.652 0.309 0.087 -0.226
C 0.220 -1.747 -0.667 3.084 0.698 -0.784
C -0.628 -0.463 -0.615 0.311 0.059 -0.105
C -1.890 -0.744 0.208 -0.029 -0.088 0.046
H 2.415 3.532 -0.630 0.001 0.005 0.007
H 2.727 2.350 -1.892 -0.015 0.005 0.004
H 1.713 3.772 -2.251 0.001 0.005 -0.002
H 0.097 0.892 2.416 0.008 -0.001 0.007
H -2.019 -0.731 2.419 -0.021 0.003 0.014
H -0.409 -2.604 2.652 -0.013 -0.023 -0.009
H 0.846 -3.372 0.716 -0.011 -0.006 -0.015
H -0.183 -2.409 -1.440 0.343 0.085 -0.075
H 1.553 -1.446 -1.061 -3.997 -0.909 1.163
H -0.828 -0.078 -1.611 0.012 -0.009 0.002
H -2.589 0.086 0.118 0.023 -0.003 -0.026
H -2.382 -1.676 -0.068 -0.010 0.003 0.001